Deprotonation enthalpies of NCCOC(=O)C(N)Cl, computed (isolated molecules, 298.15 K, ±2 kJ/mol)

ion formed	atom	deprotonation enthalpy (kJ/mol)
NCCOC(=O)[C-](N)Cl	C	1527.0
[NH-]CCOC(=O)C(N)Cl	N	1623.3